Calculated positions (Å), relaxed positions (Å), forces (eV/Å, ±0.009) and work on the way back, half of force times distance (eV), a distorted molecule. Atoms in the order of the SMILES, hydrogens last

COP(=O)(OC)OCc1ccncc1

atom	x (Å)	y (Å)	z (Å)	x0 (Å)	y0 (Å)	z0 (Å)	Fx (eV/Å)	Fy (eV/Å)	Fz (eV/Å)	work (eV)
C1	-0.868	-2.667	-0.102	-0.814	-2.606	0.038	-1.633	1.272	12.107	0.842
O2	-1.816	-1.590	-0.092	-1.910	-1.681	-0.025	-1.297	-6.716	1.772	0.426
P3	-1.486	-0.264	-0.559	-1.605	-0.232	-0.551	-14.675	4.745	19.679	1.028
O4	-0.861	-0.124	-1.637	-0.850	-0.156	-1.799	13.210	2.808	-21.539	1.772
O5	-3.049	0.431	-0.633	-3.027	0.427	-0.570	5.077	0.367	6.223	0.251
C6	-3.859	0.120	-1.575	-3.893	0.141	-1.678	-4.541	0.051	-6.157	0.395
O7	-0.933	0.561	0.738	-0.917	0.455	0.686	-3.230	-4.024	-0.357	0.197
C8	-0.096	1.546	0.492	-0.001	1.551	0.473	4.306	3.940	-0.603	0.220
C9	1.359	1.092	0.635	1.410	1.077	0.658	1.118	1.913	3.320	0.052
C10	2.109	1.342	1.786	2.102	1.324	1.837	-0.170	0.569	2.538	0.060
C11	3.397	0.847	1.996	3.402	0.849	1.967	-0.560	0.029	-2.137	0.030
N12	4.022	0.147	1.021	4.036	0.161	1.017	1.514	-0.514	3.309	0.000
C13	3.330	-0.153	-0.023	3.361	-0.071	-0.114	1.884	0.986	-1.642	0.144
C14	2.185	0.532	-0.252	2.061	0.360	-0.344	-5.092	-3.783	-6.033	0.919
H15	-1.187	-3.606	0.491	-1.231	-3.554	0.356	-0.219	1.684	-1.818	0.171
H16	-0.269	-2.745	-0.811	-0.352	-2.703	-0.942	4.191	-0.831	-7.151	0.277
H17	0.009	-2.251	0.811	-0.079	-2.261	0.764	-2.166	-1.187	-2.369	0.157
H18	-3.254	0.244	-2.467	-3.352	0.247	-2.614	-0.611	-0.619	-1.238	0.120
H19	-4.412	-0.836	-1.596	-4.289	-0.869	-1.586	0.832	-0.272	0.545	0.058
H20	-4.783	0.825	-1.794	-4.702	0.861	-1.628	1.925	-0.537	1.144	0.163
H21	-0.200	2.432	1.249	-0.257	2.305	1.211	-0.301	-1.502	-1.627	0.135
H22	-0.104	1.831	-0.580	-0.142	1.955	-0.527	-0.586	0.706	0.634	0.072
H23	1.726	1.913	2.634	1.641	1.876	2.645	-0.324	-0.121	-0.217	0.015
H24	3.960	1.047	2.874	3.961	1.030	2.877	0.227	0.208	0.559	-0.001
H25	3.909	-0.666	-0.801	3.893	-0.626	-0.876	-0.773	-0.088	0.137	-0.001
H26	1.523	0.158	-1.158	1.556	0.140	-1.274	1.893	0.918	0.920	-0.030

Sum of the work: 7.473 eV. Energy above the relaxed shape: 7.068 eV